Conformers (calculated, isolated molecules, atoms numbered as in the SMILES, hydrogens last, ±0.4 kJ/mol)

C#Cc1cc(O)nc(C(C)(C)C)n1:

| conformer | shape | energy above the lowest (kJ/mol) |
| --- | --- | --- |
| 1 | C4-C5-O6-H16 180°; N7-C8-C9-C10 -179° | 0.00 |
| 2 | C4-C5-O6-H16 0°; N7-C8-C9-C10 -155° | 20.34 |

O=C(Nc1ccccn1)c1cccc(OC(=O)c2ccccn2)c1:

| conformer | shape | energy above the lowest (kJ/mol) |
| --- | --- | --- |
| 1 | O1-C2-N3-C4 3°; C2-N3-C4-C5 2°; O1-C2-C10-C11 23°; C13-C14-O15-C16 56°; C14-O15-C16-O17 -1° | 0.00 |
| 2 | O1-C2-N3-C4 2°; C2-N3-C4-C5 3°; O1-C2-C10-C11 21°; C13-C14-O15-C16 -64°; C14-O15-C16-O17 -2° | 0.02 |
| 3 | O1-C2-N3-C4 0°; C2-N3-C4-C5 4°; O1-C2-C10-C11 -156°; C13-C14-O15-C16 -78°; C14-O15-C16-O17 -1° | 0.22 |
| 4 | O1-C2-N3-C4 2°; C2-N3-C4-C5 3°; O1-C2-C10-C11 20°; C13-C14-O15-C16 -134°; C14-O15-C16-O17 -1° | 0.38 |
| 5 | O1-C2-N3-C4 1°; C2-N3-C4-C5 5°; O1-C2-C10-C11 -156°; C13-C14-O15-C16 125°; C14-O15-C16-O17 -2° | 0.98 |

Cc1nc(C(F)(F)F)c(C(F)(F)CN)o1:

| conformer | shape | energy above the lowest (kJ/mol) |
| --- | --- | --- |
| 1 | N3-C4-C5-F6 112°; C4-C9-C10-F11 131°; C9-C10-C13-N14 62°; C10-C13-N14-H21 55° | 0.00 |
| 2 | N3-C4-C5-F6 6°; C4-C9-C10-F11 -128°; C9-C10-C13-N14 179°; C10-C13-N14-H21 -58° | 0.18 |
| 3 | N3-C4-C5-F6 -70°; C4-C9-C10-F11 -165°; C9-C10-C13-N14 57°; C10-C13-N14-H21 75° | 0.83 |
| 4 | N3-C4-C5-F6 -172°; C4-C9-C10-F11 51°; C9-C10-C13-N14 -59°; C10-C13-N14-H21 -54° | 0.95 |
| 5 | N3-C4-C5-F6 10°; C4-C9-C10-F11 -10°; C9-C10-C13-N14 57°; C10-C13-N14-H21 70° | 2.15 |

Cc1ccc(CN(C)/C=C/[S@@](C)=O)cc1:

| conformer | shape | energy above the lowest (kJ/mol) |
| --- | --- | --- |
| 1 | C4-C5-C6-N7 65°; C5-C6-N7-C8 61°; C6-N7-C9-C10 153°; C9-C10-S11-C12 -110° | 0.00 |
| 2 | C4-C5-C6-N7 -116°; C5-C6-N7-C8 61°; C6-N7-C9-C10 154°; C9-C10-S11-C12 -111° | 0.08 |
| 3 | C4-C5-C6-N7 -72°; C5-C6-N7-C8 -62°; C6-N7-C9-C10 -153°; C9-C10-S11-C12 -121° | 0.20 |
| 4 | C4-C5-C6-N7 -61°; C5-C6-N7-C8 -60°; C6-N7-C9-C10 -156°; C9-C10-S11-C12 -120° | 0.76 |
| 5 | C4-C5-C6-N7 -138°; C5-C6-N7-C8 62°; C6-N7-C9-C10 161°; C9-C10-S11-C12 135° | 2.42 |